Bonds broken and formed, computed (gas phase, 298.15 K, bond dissociation enthalpies in kcal/mol, ±0.5 kcal/mol):

CCC1(C)CCCC1 + water, O → ethanol, CCO + methylcyclopentane, CC1CCCC1: ΔH 13.4 kcal/mol
  broken: C-C in CCC1(C)CCCC1 83.4, O-H in water, O 118.6
  formed: C-O in ethanol, CCO 93.9, C-H in methylcyclopentane, CC1CCCC1 94.7

CCC1(CC)SC1Cl + chlorine, ClCl → CCC1(CCCl)SC1Cl + hydrogen chloride, Cl: ΔH -27.4 kcal/mol
  broken: C-H in CCC1(CC)SC1Cl 101.5, Cl-Cl in chlorine, ClCl 57.8
  formed: C-Cl in CCC1(CCCl)SC1Cl 83.7, H-Cl in hydrogen chloride, Cl 103.0